Bonds broken and formed (calculated, gas phase, 298.15 K, bond dissociation enthalpies in kJ/mol, machine-learned potential, ±2 kJ/mol):

S=COc1ccccc1 + CCl → CC(=S)Oc1ccccc1 + Cl; broken C-H in S=COc1ccccc1 399, C-Cl in CCl 350; formed C-C in CC(=S)Oc1ccccc1 375, H-Cl in Cl 431; ΔH 749 - 806 = -57 kJ/mol